**Conformers, calculated (gas phase, atoms numbered as in the SMILES, hydrogens last, machine-learned potential, ±0.1 kcal/mol)**

**C=COB(OC(C)C)c1nn[nH]n1**

| conformer | shape | ΔE (kcal/mol) |
| --- | --- | --- |
| 1 | C1-C2-O3-B4 179°; C2-O3-B4-O5 -1°; O3-B4-O5-C6 178°; B4-O5-C6-C7 -147°; O3-B4-C9-N10 165° | 0.00 |
| 2 | C1-C2-O3-B4 -178°; C2-O3-B4-O5 1°; O3-B4-O5-C6 -178°; B4-O5-C6-C7 -94°; O3-B4-C9-N10 18° | 1.03 |
| 3 | C1-C2-O3-B4 36°; C2-O3-B4-O5 -1°; O3-B4-O5-C6 175°; B4-O5-C6-C7 -146°; O3-B4-C9-N10 170° | 2.43 |
| 4 | C1-C2-O3-B4 -154°; C2-O3-B4-O5 22°; O3-B4-O5-C6 14°; B4-O5-C6-C7 -114°; O3-B4-C9-N10 -170° | 5.41 |

**CS[C@@H]1CCCCC[C@H]1SCc1ccncn1**

| conformer | shape | ΔE (kcal/mol) |
| --- | --- | --- |
| 1 | C1-S2-C3-C4 -78°; C8-C9-S10-C11 -98°; C9-S10-C11-C12 63°; S10-C11-C12-C13 80° | 0.00 |
| 2 | C1-S2-C3-C4 -68°; C8-C9-S10-C11 -179°; C9-S10-C11-C12 44°; S10-C11-C12-C13 57° | 0.07 |
| 3 | C1-S2-C3-C4 -75°; C8-C9-S10-C11 -95°; C9-S10-C11-C12 61°; S10-C11-C12-C13 67° | 0.84 |
| 4 | C1-S2-C3-C4 60°; C8-C9-S10-C11 -85°; C9-S10-C11-C12 -65°; S10-C11-C12-C13 -67° | 0.88 |
| 5 | C1-S2-C3-C4 -78°; C8-C9-S10-C11 -78°; C9-S10-C11-C12 -59°; S10-C11-C12-C13 -62° | 1.84 |

**C=C[C@@H](N/C=C/C1CCC1)C(F)(F)F**

| conformer | shape | ΔE (kcal/mol) |
| --- | --- | --- |
| 1 | C1-C2-C3-N4 13°; C2-C3-N4-C5 -160°; C3-N4-C5-C6 -150°; C5-C6-C7-C8 -130°; C2-C3-C11-F12 174° | 0.00 |
| 2 | C1-C2-C3-N4 122°; C2-C3-N4-C5 -72°; C3-N4-C5-C6 -14°; C5-C6-C7-C8 -129°; C2-C3-C11-F12 -66° | 0.39 |
| 3 | C1-C2-C3-N4 14°; C2-C3-N4-C5 -151°; C3-N4-C5-C6 7°; C5-C6-C7-C8 129°; C2-C3-C11-F12 177° | 0.54 |
| 4 | C1-C2-C3-N4 140°; C2-C3-N4-C5 -78°; C3-N4-C5-C6 12°; C5-C6-C7-C8 129°; C2-C3-C11-F12 65° | 0.56 |